## Conformers, calculated (isolated molecules, atoms numbered as in the SMILES, hydrogens last, machine-learned potential, ±0.4 kJ/mol)

### O=C/C=C/[C@H]1C[C@H]1[SiH3]

conformer	shape	ΔE (kJ/mol)
1	O1-C2-C3-C4 -180°; C3-C4-C5-C6 148°	0.0
2	O1-C2-C3-C4 180°; C3-C4-C5-C6 7°	5.8
3	O1-C2-C3-C4 0°; C3-C4-C5-C6 148°	8.1
4	O1-C2-C3-C4 2°; C3-C4-C5-C6 7°	14.6

### O=C/C=C/[C@H]1C[C@@H]1[SiH3]

conformer	shape	ΔE (kJ/mol)
1	O1-C2-C3-C4 -180°; C3-C4-C5-C6 -36°	0.0
2	O1-C2-C3-C4 0°; C3-C4-C5-C6 -35°	9.2
3	O1-C2-C3-C4 -2°; C3-C4-C5-C6 -75°	9.3
4	O1-C2-C3-C4 2°; C3-C4-C5-C6 5°	9.6

### O=C/C=C\[C@H]1C[C@H]1[SiH3]

conformer	shape	ΔE (kJ/mol)
1	O1-C2-C3-C4 -180°; C3-C4-C5-C6 151°	0.0
2	O1-C2-C3-C4 1°; C3-C4-C5-C6 151°	1.6
3	O1-C2-C3-C4 179°; C3-C4-C5-C6 53°	9.2

### CC(=O)OCN(C)C(=O)CC(=O)O

conformer	shape	ΔE (kJ/mol)
1	C1-C2-O4-C5 -176°; C2-O4-C5-N6 81°; O4-C5-N6-C7 57°; C5-N6-C8-O9 168°; N6-C8-C10-C11 -167°; hydrogen bond O13-H···O9 1.67 Å	0.0
2	C1-C2-O4-C5 -179°; C2-O4-C5-N6 -80°; O4-C5-N6-C7 99°; C5-N6-C8-O9 -1°; N6-C8-C10-C11 -169°; hydrogen bond O13-H···O9 1.67 Å	2.3
3	C1-C2-O4-C5 172°; C2-O4-C5-N6 -114°; O4-C5-N6-C7 -74°; C5-N6-C8-O9 -170°; N6-C8-C10-C11 -96°	5.6
4	C1-C2-O4-C5 -178°; C2-O4-C5-N6 -178°; O4-C5-N6-C7 78°; C5-N6-C8-O9 1°; N6-C8-C10-C11 165°; hydrogen bond O13-H···O9 1.67 Å	8.9
5	C1-C2-O4-C5 180°; C2-O4-C5-N6 -180°; O4-C5-N6-C7 -80°; C5-N6-C8-O9 -169°; N6-C8-C10-C11 179°	14.5